**Calculated bond dissociation enthalpies (isolated molecules, 298.15 K, machine-learned potential, ±2 kJ/mol)**

COc1csc(CN)n1:

bond  radicals formed                           bond dissociation enthalpy (kJ/mol)
C-O   [CH3] (methyl radical) + NCc1nc([O])cs1   245.7
C-O   C[O] (methoxy radical) + NCc1n[c]cs1      435.2
C-C   COc1cs[c]n1 + [CH2]N                      404.0
C-N   [CH2]c1nc(OC)cs1 + [NH2] (amino radical)  288.9
C-H   [CH2]Oc1csc(CN)n1 + [H] (hydrogen atom)   409.5
C-H   COc1[c]sc(CN)n1 + [H] (hydrogen atom)     496.2
C-H   COc1csc([CH]N)n1 + [H] (hydrogen atom)    313.2
N-H   COc1csc(C[NH])n1 + [H] (hydrogen atom)    419.7

COc1csc(CO)n1:

bond  radicals formed                             bond dissociation enthalpy (kJ/mol)
C-O   [CH3] (methyl radical) + [O]c1csc(CO)n1     250.5
C-O   C[O] (methoxy radical) + OCc1n[c]cs1        438.4
C-C   COc1cs[c]n1 + [CH2]O                        420.7
C-O   [CH2]c1nc(OC)cs1 + [OH] (hydroxyl radical)  323.5
C-H   [CH2]Oc1csc(CO)n1 + [H] (hydrogen atom)     411.4
C-H   COc1[c]sc(CO)n1 + [H] (hydrogen atom)       499.0
C-H   COc1csc([CH]O)n1 + [H] (hydrogen atom)      322.8
O-H   COc1csc(C[O])n1 + [H] (hydrogen atom)       441.6